**Calculated electron affinities of radicals (gas phase, 298.15 K, from a machine-learned potential, ±1.9 kJ/mol)**

| radical | anion | electron affinity (kJ/mol) |
| --- | --- | --- |
| [O]CCC(=O)OCO | O=C(CC[O-])OCO | 221 |
| O=C([CH]CO)OCO | O=C([CH-]CO)OCO | 226 |